Conformers (computed, isolated molecules, atoms numbered as in the SMILES, hydrogens last, ±0.1 kcal/mol):

**CO[C@H]1CCC[C@@H](C=O)N1**

| conformer | shape | energy above the lowest (kcal/mol) |
| --- | --- | --- |
| 1 | C1-O2-C3-C4 168°; C6-C7-C8-O9 -11°; O2 on C3 equatorial; C8 on C7 equatorial | 0.00 |
| 2 | C1-O2-C3-C4 172°; C6-C7-C8-O9 139°; O2 on C3 equatorial; C8 on C7 equatorial | 1.20 |
| 3 | C1-O2-C3-C4 -55°; C6-C7-C8-O9 -101°; O2 on C3 equatorial; C8 on C7 equatorial | 1.54 |
| 4 | C1-O2-C3-C4 79°; C6-C7-C8-O9 137°; O2 on C3 equatorial; C8 on C7 equatorial | 1.82 |

**O=C1[C@@H](Br)CC[C@H]1c1cccs1**

| conformer | shape | energy above the lowest (kcal/mol) |
| --- | --- | --- |
| 1 | C6-C7-C8-C9 -132° | 0.00 |
| 2 | C6-C7-C8-C9 87° | 0.23 |
| 3 | C6-C7-C8-C9 133° | 1.05 |
| 4 | C6-C7-C8-C9 -140° | 2.03 |

**CCc1nc(S(=O)(=O)NCCCc2ccc3ccccc3c2)ns1**

| conformer | shape | energy above the lowest (kcal/mol) |
| --- | --- | --- |
| 1 | C1-C2-C3-N4 176°; N4-C5-S6-O7 -64°; C5-S6-N9-C10 76°; S6-N9-C10-C11 -74°; N9-C10-C11-C12 -65° | 0.00 |
| 2 | C1-C2-C3-N4 37°; N4-C5-S6-O7 -49°; C5-S6-N9-C10 -87°; S6-N9-C10-C11 -177°; N9-C10-C11-C12 -56° | 1.36 |
| 3 | C1-C2-C3-N4 -69°; N4-C5-S6-O7 30°; C5-S6-N9-C10 -66°; S6-N9-C10-C11 -171°; N9-C10-C11-C12 -61° | 1.82 |
| 4 | C1-C2-C3-N4 -99°; N4-C5-S6-O7 -175°; C5-S6-N9-C10 -75°; S6-N9-C10-C11 79°; N9-C10-C11-C12 64° | 2.93 |
| 5 | C1-C2-C3-N4 52°; N4-C5-S6-O7 53°; C5-S6-N9-C10 -67°; S6-N9-C10-C11 -157°; N9-C10-C11-C12 66° | 3.10 |